Pair of linked rings of single atoms of Cl and Na, Na12Cl12, calculated

Start (Å):
Na (5.16, -0.02, -0.15); Na (4.20, 2.54, -0.12); Na (2.39, 4.12, -0.04); Cl (0.08, 4.98, -0.03); Cl (-2.62, 4.51, 0.06); Na (-4.31, 2.41, 0.02); Cl (-4.91, 0.08, 0.06); Cl (-4.30, -2.59, -0.03); Cl (-2.67, -4.43, -0.09); Na (0.05, -5.06, -0.07); Cl (2.46, -4.07, 0.04); Na (4.19, -2.52, 0.06); Cl (10.28, -0.08, -0.06); Cl (9.48, -0.04, 2.47); Na (7.58, 0.00, 4.07); Cl (5.14, 0.05, 4.96); Na (2.66, -0.01, 4.46); Na (0.93, -0.05, 2.58); Na (0.15, -0.02, -0.10); Na (0.92, -0.03, -2.47); Cl (2.68, -0.02, -4.45); Na (5.17, -0.04, -4.95); Cl (7.59, -0.01, -4.22); Cl (9.44, 0.00, -2.52)

Relaxed: Na12Cl12
Energy released: 1633 kJ/mol, ±2%

Relaxed positions (Å):
Na (5.23, -1.95, -0.78); Na (4.64, 4.53, 2.23); Na (1.64, 3.52, 0.42); Cl (-0.76, 3.37, -0.58); Cl (-0.62, -0.55, -0.72); Na (0.35, -1.93, -2.73); Cl (-0.19, -6.12, -3.02); Cl (1.12, -4.73, -2.42); Cl (2.78, -2.30, -1.65); Na (1.89, -0.54, 0.30); Cl (2.59, 1.68, -1.23); Na (5.05, 1.56, -0.24); Cl (7.21, -1.90, 1.38); Cl (4.46, -0.56, 1.41); Na (4.01, 1.10, 3.39); Cl (2.43, 1.16, 5.44); Na (1.34, 3.08, 3.99); Na (0.41, 0.03, 4.13); Na (-1.12, 1.38, 1.14); Na (0.06, 1.57, -2.32); Cl (0.98, 0.04, -4.29); Na (3.38, -0.03, -3.19); Cl (5.87, 0.07, -2.25); Cl (8.97, -2.79, 1.06)

Heated to 2200 K, 1.5 ps at each temperature: Na10Cl10, NaCl2 and Na